## Reaction enthalpies from bond strengths, computed (gas phase, 298.15 K, bond dissociation enthalpies in kJ/mol, ±3 kJ/mol)

CC(C)(C)c1cc(F)nc(C(C)(C)C)n1 + CCl (chloromethane) → CF (fluoromethane) + CC(C)(C)c1cc(Cl)nc(C(C)(C)C)n1
Broken: F-C in CC(C)(C)c1cc(F)nc(C(C)(C)C)n1 521, C-Cl in CCl (chloromethane) 350
Formed: F-C in CF (fluoromethane) 461, C-Cl in CC(C)(C)c1cc(Cl)nc(C(C)(C)C)n1 386
ΔH = 871 - 847 = 24 kJ/mol